Conformers, computed (gas phase, atoms numbered as in the SMILES, hydrogens last, machine-learned potential, ±0.004 eV)

CC(=O)Oc1nccc(S)n1

| conformer | shape | relative energy (eV) |
| --- | --- | --- |
| 1 | C1-C2-O4-C5 180°; C2-O4-C5-N6 -92°; C8-C9-S10-H17 179° | 0.000 |
| 2 | C1-C2-O4-C5 177°; C2-O4-C5-N6 102°; C8-C9-S10-H17 -179° | 0.001 |
| 3 | C1-C2-O4-C5 -180°; C2-O4-C5-N6 91°; C8-C9-S10-H17 0° | 0.044 |
| 4 | C1-C2-O4-C5 34°; C2-O4-C5-N6 35°; C8-C9-S10-H17 180° | 0.139 |
| 5 | C1-C2-O4-C5 31°; C2-O4-C5-N6 -141°; C8-C9-S10-H17 -177° | 0.156 |

CC(=O)c1ccnc(C2CC2)n1

| conformer | shape | relative energy (eV) |
| --- | --- | --- |
| 1 | C1-C2-C4-C5 180°; N7-C8-C9-C10 -34° | 0.000 |
| 2 | C1-C2-C4-C5 -178°; N7-C8-C9-C10 -145° | 0.005 |

CC(=O)c1ccnc(C=O)n1

| conformer | shape | relative energy (eV) |
| --- | --- | --- |
| 1 | C1-C2-C4-C5 -180°; N7-C8-C9-O10 180° | 0.000 |
| 2 | C1-C2-C4-C5 0°; N7-C8-C9-O10 0° | 0.256 |
| 3 | C1-C2-C4-C5 -18°; N7-C8-C9-O10 178° | 0.294 |

CC(=O)c1nccc(Br)n1

| conformer | shape | relative energy (eV) |
| --- | --- | --- |
| 1 | C1-C2-C4-N5 0° | 0.000 |
| 2 | C1-C2-C4-N5 -180° | 0.000 |